**Acidities (calculated, gas phase, 298.15 K, from a machine-learned potential, ±0.6 kcal/mol)**

CC(=O)OCOc1cccc(C(C)C)c1:

ion formed	atom	deprotonation enthalpy (kcal/mol)
[CH2-]C(=O)OCOc1cccc(C(C)C)c1	C	359.3

CC(C)(C)N1CC(C(=O)O)CC1=O:

ion formed	atom	deprotonation enthalpy (kcal/mol)
CC(C)(C)N1CC(C(=O)[O-])CC1=O	O	335.8
CC(C)(C)N1C[C-](C(=O)O)CC1=O	C	358.1
CC(C)(C)N1CC(C(=O)O)[CH-]C1=O	C	358.9

NC=Cc1ccc([N+](=O)[O-])cc1:

ion formed	atom	deprotonation enthalpy (kcal/mol)
[NH-]C=Cc1ccc([N+](=O)[O-])cc1	N	338.5